# Bond dissociation enthalpies, computed (gas phase, 298.15 K, ±1.9 kJ/mol)

## O=C1CC(O)CN1C(F)(F)F

bond	radicals formed	bond dissociation enthalpy (kJ/mol)
C-F	O=C1CC(O)CN1[C](F)F + fluorine atom, [F]	523
O-H	[O]C1CC(=O)N(C(F)(F)F)C1 + hydrogen atom, [H]	448
C-N	O=C1CC(O)C[N]1 + F[C](F)F	424
C-H	O=C1[CH]C(O)CN1C(F)(F)F + hydrogen atom, [H]	405
C-H	O=C1C[C](O)CN1C(F)(F)F + hydrogen atom, [H]	399
C-H	O=C1CC(O)[CH]N1C(F)(F)F + hydrogen atom, [H]	398
C-O	O=C1C[CH]CN1C(F)(F)F + hydroxyl radical, [OH]	392

## O=C1CC(O)CN1F

bond	radicals formed	bond dissociation enthalpy (kJ/mol)
O-H	[O]C1CC(=O)N(F)C1 + hydrogen atom, [H]	448
C-H	O=C1[CH]C(O)CN1F + hydrogen atom, [H]	403
C-H	O=C1C[C](O)CN1F + hydrogen atom, [H]	402
C-H	O=C1CC(O)[CH]N1F + hydrogen atom, [H]	399
C-O	O=C1C[CH]CN1F + hydroxyl radical, [OH]	394
F-N	O=C1CC(O)C[N]1 + fluorine atom, [F]	293

## O=C1CC(O)CN1S

bond	radicals formed	bond dissociation enthalpy (kJ/mol)
O-H	[O]C1CC(=O)N(S)C1 + hydrogen atom, [H]	446
C-H	O=C1[CH]C(O)CN1S + hydrogen atom, [H]	405
C-H	O=C1C[C](O)CN1S + hydrogen atom, [H]	398
C-H	O=C1CC(O)[CH]N1S + hydrogen atom, [H]	396
C-O	O=C1C[CH]CN1S + hydroxyl radical, [OH]	392
S-H	O=C1CC(O)CN1[S] + hydrogen atom, [H]	314
N-S	O=C1CC(O)C[N]1 + sulfanyl radical, [SH]	298